Calculated positions (Å), relaxed molecules. Atoms in the order of the SMILES, hydrogens last

# O/C=C\C=N\Cl

Bonds of each atom but hydrogen, with their lengths:
O1: C2 1.327, H7 0.982
C2: O1 1.327, C3 1.353, H8 1.080
C3: C2 1.353, C4 1.440, H9 1.077
C4: C3 1.440, N5 1.291, H10 1.086
N5: C4 1.291, Cl6 1.717
Cl6: N5 1.717

Double bonds: C2=C3, C4=N5

atom x y z
O1 0.964 -1.431 -0.782
C2 -0.340 -1.313 -0.565
C3 -0.947 -0.246 0.005
C4 -0.222 0.916 0.450
N5 1.061 0.967 0.312
Cl6 1.775 2.416 0.895
H7 1.397 -0.611 -0.459
H8 -0.904 -2.175 -0.891
H9 -2.016 -0.263 0.132
H10 -0.768 1.739 0.902

# C=CCCCC=O

Bonds of each atom but hydrogen, with their lengths:
C1: C2 1.333, H8 1.079, H9 1.082
C2: C1 1.333, C3 1.496, H10 1.086
C3: C2 1.496, C4 1.532, H11 1.092, H12 1.090
C4: C3 1.532, C5 1.520, H13 1.091, H14 1.090
C5: C4 1.520, C6 1.503, H15 1.094, H16 1.094
C6: C5 1.503, O7 1.207, H17 1.105
O7: C6 1.207

Double bonds: C1=C2, C6=O7

atom x y z
C1 -2.332 0.542 -0.344
C2 -1.611 -0.563 -0.152
C3 -0.522 -0.699 0.865
C4 0.841 -0.988 0.227
C5 1.326 0.133 -0.677
C6 1.719 1.389 0.049
O7 1.763 1.502 1.250
H8 -3.105 0.589 -1.096
H9 -2.168 1.425 0.260
H10 -1.802 -1.430 -0.777
H11 -0.763 -1.520 1.543
H12 -0.461 0.208 1.466
H13 0.779 -1.909 -0.355
H14 1.575 -1.153 1.016
H15 0.568 0.408 -1.417
H16 2.203 -0.172 -1.256
H17 1.991 2.242 -0.598

# O=C(O)/C=C/OCCO

Bonds of each atom but hydrogen, with their lengths:
O1: C2 1.208
C2: O1 1.208, O3 1.352, C4 1.465
O3: C2 1.352, H10 0.965
C4: C2 1.465, C5 1.341, H11 1.077
C5: C4 1.341, O6 1.336, H12 1.082
O6: C5 1.336, C7 1.428
C7: O6 1.428, C8 1.507, H13 1.092, H14 1.092
C8: C7 1.507, O9 1.412, H15 1.087, H16 1.093
O9: C8 1.412, H17 0.961

Double bonds: O1=C2, C4=C5

atom x y z
O1 2.288 1.843 2.179
C2 2.399 0.894 1.440
O3 3.564 0.223 1.301
C4 1.349 0.317 0.597
C5 0.133 0.880 0.644
O6 -0.956 0.518 -0.041
C7 -0.822 -0.598 -0.922
C8 -2.182 -0.828 -1.530
O9 -3.135 -1.201 -0.557
H10 4.194 0.665 1.883
H11 1.600 -0.529 -0.020
H12 -0.053 1.729 1.288
H13 -0.504 -1.472 -0.350
H14 -0.078 -0.371 -1.689
H15 -2.121 -1.648 -2.241
H16 -2.494 0.072 -2.067
H17 -3.181 -0.489 0.087

# C=C/C=C/N(C)CCC

Bonds of each atom but hydrogen, with their lengths:
C1: C2 1.341, H10 1.082, H11 1.080
C2: C1 1.341, C3 1.447, H12 1.085
C3: C2 1.447, C4 1.352, H13 1.082
C4: C3 1.352, N5 1.371, H14 1.084
N5: C4 1.371, C6 1.440, C7 1.452
C6: N5 1.440, H15 1.097, H16 1.090, H17 1.088
C7: N5 1.452, C8 1.526, H18 1.092, H19 1.093
C8: C7 1.526, C9 1.522, H20 1.092, H21 1.093
C9: C8 1.522, H22 1.088, H23 1.089, H24 1.091

Double bonds: C1=C2, C3=C4

atom x y z
C1 -2.796 -3.011 0.574
C2 -2.245 -1.811 0.808
C3 -0.858 -1.475 0.571
C4 -0.379 -0.239 0.838
N5 0.921 0.184 0.732
C6 1.888 -0.723 0.170
C7 1.189 1.603 0.582
C8 1.236 2.092 -0.863
C9 -0.073 1.877 -1.610
H10 -2.208 -3.832 0.185
H11 -3.842 -3.195 0.770
H12 -2.872 -1.017 1.201
H13 -0.212 -2.248 0.177
H14 -1.058 0.520 1.208
H15 1.683 -0.961 -0.881
H16 1.888 -1.656 0.733
H17 2.878 -0.276 0.240
H18 0.411 2.141 1.127
H19 2.141 1.822 1.072
H20 1.493 3.153 -0.851
H21 2.050 1.585 -1.387
H22 -0.009 2.257 -2.627
H23 -0.331 0.820 -1.659
H24 -0.894 2.392 -1.110